Computed reaction energies (gas phase, 298.15 K, ±0.02 to 0.05 eV)

reaction	heat of reaction (eV)	Gibbs energy of reaction (eV)
COCNc1ccccc1 + O[N+](=O)[O-] (nitric acid) -> COCNc1ccc([N+](=O)[O-])cc1 + O (water)	-1.420	-1.362
COCNc1ccccc1 + ClCl (chlorine) -> COC(Cl)Nc1ccccc1 + Cl (hydrogen chloride)	-1.476	-1.449
COCNc1ccccc1 + ClCl (chlorine) -> COCNc1ccccc1Cl + Cl (hydrogen chloride)	-1.346	-1.321
COCNc1ccccc1 + ClCl (chlorine) -> ClCOCNc1ccccc1 + Cl (hydrogen chloride)	-1.439	-1.403
CCc1ccc(C)cc1 + ClCl (chlorine) -> CCc1ccc(C)c(Cl)c1 + Cl (hydrogen chloride)	-1.328	-1.278
CCc1ccc(C)cc1 + O[N+](=O)[O-] (nitric acid) -> CCc1ccc(C)c([N+](=O)[O-])c1 + O (water)	-1.272	-1.175
CCc1ccc(C)cc1 + ClCl (chlorine) -> Cc1ccc(CCCl)cc1 + Cl (hydrogen chloride)	-1.262	-1.245
CCc1ccc(C)cc1 + ClCl (chlorine) -> Cc1ccc(C(C)Cl)cc1 + Cl (hydrogen chloride)	-1.314	-1.277
N#Cc1nc(C2CC2)co1 + ClCl (chlorine) -> N#Cc1nc(C2CC2)c(Cl)o1 + Cl (hydrogen chloride)	-1.203	-1.183
N#Cc1nc(C2CC2)co1 + O (water) -> NC(=O)c1nc(C2CC2)co1	-1.162	-0.676
N#Cc1nc(C2CC2)co1 + [H][H] (hydrogen) -> CC(C)c1coc(C#N)n1	-1.706	-1.363
N#Cc1nc(C2CC2)co1 + C (methane) -> C#N (hydrogen cyanide) + Cc1nc(C2CC2)co1	-0.071	-0.105
C=Cc1cccc([Si](C)(C)C)c1 + ClCl (chlorine) -> C=Cc1cccc([Si](C)(C)CCl)c1 + Cl (hydrogen chloride)	-1.119	-1.097
C=Cc1cccc([Si](C)(C)C)c1 + C=CC=C (1,3-butadiene) -> C[Si](C)(C)c1cccc(C2CC=CCC2)c1	-1.627	-0.973
C=Cc1cccc([Si](C)(C)C)c1 + Br (hydrogen bromide) -> CC(Br)c1cccc([Si](C)(C)C)c1	-0.716	-0.231
C=Cc1cccc([Si](C)(C)C)c1 + BrBr (bromine) -> C[Si](C)(C)c1cccc(C(Br)CBr)c1	-1.163	-0.644
COc1ccc(C2OC2C2CC2)cc1 + O[N+](=O)[O-] (nitric acid) -> COc1ccc(C2OC2C2CC2)c([N+](=O)[O-])c1 + O (water)	-1.262	-1.182
COc1ccc(C2OC2C2CC2)cc1 + O (water) -> COc1ccc(C(O)C(O)C2CC2)cc1	-0.935	-0.454
COc1ccc(C2OC2C2CC2)cc1 + O[N+](=O)[O-] (nitric acid) -> COc1ccc(C2OC2C2CC2)cc1[N+](=O)[O-] + O (water)	-1.109	-1.043
COc1ccc(C2OC2C2CC2)cc1 + ClCl (chlorine) -> COc1ccc(C2OC2C2CC2Cl)cc1 + Cl (hydrogen chloride)	-1.254	-1.221
NCCNC(=O)OCO + C (methane) -> CCNC(=O)OCO + CN (methylamine)	0.259	0.153
NCCNC(=O)OCO -> NCCNC(=O)OC=O + [H][H] (hydrogen)	0.618	0.200
NCCNC(=O)OCO + C (methane) -> CCN (ethylamine) + CNC(=O)OCO	0.270	0.140
NCCNC(=O)OCO + ClCl (chlorine) -> NCC(Cl)NC(=O)OCO + Cl (hydrogen chloride)	-1.434	-1.394
COC(=O)COC(=O)c1cccc(C(C)C)c1 + ClCl (chlorine) -> COC(=O)COC(=O)c1cccc(C(C)CCl)c1 + Cl (hydrogen chloride)	-1.241	-1.214
COC(=O)COC(=O)c1cccc(C(C)C)c1 + O[N+](=O)[O-] (nitric acid) -> COC(=O)COC(=O)c1cc(C(C)C)cc([N+](=O)[O-])c1 + O (water)	-1.308	-1.238
COC(=O)COC(=O)c1cccc(C(C)C)c1 + ClCl (chlorine) -> COC(=O)COC(=O)c1cccc(C(C)C)c1Cl + Cl (hydrogen chloride)	-1.042	-1.001
COC(=O)COC(=O)c1cccc(C(C)C)c1 + ClCl (chlorine) -> COC(=O)COC(=O)c1ccc(Cl)c(C(C)C)c1 + Cl (hydrogen chloride)	-1.254	-1.224
O=C(Nc1cccc2c1SCCCC2)c1cnnc(Cl)n1 + C (methane) -> Cc1cnnc(Cl)n1 + O=CNc1cccc2c1SCCCC2	0.319	0.152
O=C(Nc1cccc2c1SCCCC2)c1cnnc(Cl)n1 + ClCl (chlorine) -> O=C(Nc1cccc2c1SCC(Cl)CC2)c1cnnc(Cl)n1 + Cl (hydrogen chloride)	-1.357	-1.321
O=C(Nc1cccc2c1SCCCC2)c1cnnc(Cl)n1 + ClCl (chlorine) -> O=C(Nc1cccc2c1SCCCC2)c1nc(Cl)nnc1Cl + Cl (hydrogen chloride)	-0.968	-0.940
O=C(Nc1cccc2c1SCCCC2)c1cnnc(Cl)n1 + ClCl (chlorine) -> O=C(Nc1cccc2c1SCCC(Cl)C2)c1cnnc(Cl)n1 + Cl (hydrogen chloride)	-1.334	-1.298